**Electron affinities of radicals, computed (gas phase, 298.15 K, ±2 kJ/mol)**

radical: anion | electron affinity (kJ/mol)
- CS[CH]C(=O)C=CCN(C)C: CS[CH-]C(=O)C=CCN(C)C | 184.8